Bond dissociation enthalpies, computed (gas phase, 298.15 K, ±0.5 kcal/mol)

**C=Cc1ccc(C(=O)O)nc1**

bond	radicals formed	bond dissociation enthalpy (kcal/mol)
C-C	vinyl radical, [CH]=C + O=C(O)c1cc[c]cn1	117.5
C-H	C=Cc1c[c]c(C(=O)O)nc1 + hydrogen atom, [H]	115.7
C-O	C=Cc1ccc([C]=O)nc1 + hydroxyl radical, [OH]	112.8
O-H	C=Cc1ccc(C([O])=O)nc1 + hydrogen atom, [H]	112.7
C-H	C=Cc1[c]cc(C(=O)O)nc1 + hydrogen atom, [H]	112.2
C-H	[CH]=Cc1ccc(C(=O)O)nc1 + hydrogen atom, [H]	111.3
C-H	C=Cc1[c]nc(C(=O)O)cc1 + hydrogen atom, [H]	108.1
C-C	C=Cc1cc[c]nc1 + O=[C]O	103.2
C-H	C=[C]c1ccc(C(=O)O)nc1 + hydrogen atom, [H]	102.7

**Cc1cccc(OS(=O)(=O)O)c1**

bond	radicals formed	bond dissociation enthalpy (kcal/mol)
C-H	Cc1cc[c]c(OS(=O)(=O)O)c1 + hydrogen atom, [H]	115.6
C-H	Cc1[c]c(OS(=O)(=O)O)ccc1 + hydrogen atom, [H]	115.3
C-H	Cc1[c]ccc(OS(=O)(=O)O)c1 + hydrogen atom, [H]	113.4
C-H	Cc1c[c]cc(OS(=O)(=O)O)c1 + hydrogen atom, [H]	113.1
O-H	Cc1cccc(OS([O])(=O)=O)c1 + hydrogen atom, [H]	109.1
C-C	methyl radical, [CH3] + O=S(=O)(O)Oc1c[c]ccc1	104.1
C-O	Cc1c[c]ccc1 + [O]S(=O)(=O)O	102.0
O-S	Cc1cccc(O[S](=O)=O)c1 + hydroxyl radical, [OH]	92.3
C-H	[CH2]c1cccc(OS(=O)(=O)O)c1 + hydrogen atom, [H]	90.0
O-S	Cc1cccc([O])c1 + O=[S](=O)O	61.1

**CN(CCc1ccccc1)C(=O)CC1CC1**

bond	radicals formed	bond dissociation enthalpy (kcal/mol)
C-H	CN(CCc1cc[c]cc1)C(=O)CC1CC1 + hydrogen atom, [H]	112.8
C-H	CN(CCc1c[c]ccc1)C(=O)CC1CC1 + hydrogen atom, [H]	112.3
C-H	CN(CCc1[c]cccc1)C(=O)CC1CC1 + hydrogen atom, [H]	112.3
C-H	CN(CCc1ccccc1)C(=O)CC1[CH]C1 + hydrogen atom, [H]	109.0
C-H	CN(CCc1ccccc1)C(=O)C[C]1CC1 + hydrogen atom, [H]	106.4
C-C	[CH2]CN(C)C(=O)CC1CC1 + phenyl radical, [c]1ccccc1	105.9
C-H	CN([CH]Cc1ccccc1)C(=O)CC1CC1 + hydrogen atom, [H]	97.0
C-C	[CH2]C(=O)N(C)CCc1ccccc1 + [CH]1CC1	95.7
C-H	[CH2]N(CCc1ccccc1)C(=O)CC1CC1 + hydrogen atom, [H]	92.4
C-N	C[N]C(=O)CC1CC1 + [CH2]Cc1ccccc1	92.2
C-N	C[N]CCc1ccccc1 + O=[C]CC1CC1	92.2
C-H	CN(CCc1ccccc1)C(=O)[CH]C1CC1 + hydrogen atom, [H]	91.5
C-H	CN(C[CH]c1ccccc1)C(=O)CC1CC1 + hydrogen atom, [H]	91.0
C-N	methyl radical, [CH3] + O=C(CC1CC1)[N]CCc1ccccc1	90.0
C-C	CN([C]=O)CCc1ccccc1 + [CH2]C1CC1	83.1
C-C	[CH2]N(C)C(=O)CC1CC1 + benzyl radical, [CH2]c1ccccc1	73.2

**COC(=O)c1nnns1**

bond	radicals formed	bond dissociation enthalpy (kcal/mol)
C-C	CO[C]=O + [c]1nnns1	104.7
C-O	methoxy radical, C[O] + O=[C]c1nnns1	101.8
C-H	[CH2]OC(=O)c1nnns1 + hydrogen atom, [H]	100.0
C-O	methyl radical, [CH3] + [O]C(=O)c1nnns1	91.3